## Conformers of C/C(=C/P(C)C)c1ccc([N+](=O)[O-])cc1 (calculated, isolated molecules, atoms numbered as in the SMILES, hydrogens last, machine-learned potential, ±0.4 kJ/mol)

| conformer | shape | relative energy (kJ/mol) |
| --- | --- | --- |
| 1 | C2-C3-P4-C5 58°; C1-C2-C7-C8 -126°; C9-C10-N11-O12 179° | 0.0 |
| 2 | C2-C3-P4-C5 106°; C1-C2-C7-C8 -96°; C9-C10-N11-O12 1° | 3.1 |